**Calculated enthalpies of isomers (isolated molecules, 298.15 K)**

C7H12O (±0.8 kJ/mol):

| isomer | ΔH relative to the lowest isomer listed (kJ/mol) |
| --- | --- |
| CC(C)/C=C\CC=O | 5 |
| CC(C)/C=C/CC=O | 0 |

C8H11NO2 (±2 kJ/mol):

| isomer | ΔH relative to the lowest isomer listed (kJ/mol) |
| --- | --- |
| C#CC[C@@H]1CC[C@@H]([N+](=O)[O-])C1 | 398 |
| C=C[C@@H]1CCN(C=O)C(=O)C1 | 0 |

C3H8BrNO3S (±1.7 kJ/mol):

| isomer | ΔH relative to the lowest isomer listed (kJ/mol) |
| --- | --- |
| CS(=O)(=O)C[C@@](N)(O)Br | 0 |
| O=S(=O)(CCO)NCBr | 32 |
| COCS(=O)(=O)NCBr | 98 |
| O=S(=O)(CBr)NCCO | 54 |
| COCNS(=O)(=O)CBr | 83 |